Computed bonds broken and formed (isolated molecules, 298.15 K, bond dissociation enthalpies in kcal/mol, from a machine-learned potential, ±0.5 kcal/mol)

NC(CCl)C(=O)O + N → NCC(N)C(=O)O + Cl: ΔH 0.0 kcal/mol
  broken: C-Cl in NC(CCl)C(=O)O 85.2, N-H in N 107.2
  formed: C-N in NCC(N)C(=O)O 89.4, Cl-H in Cl 103.0

NC(CF)C(=O)O + Cl → NC(CCl)C(=O)O + F: ΔH -5.5 kcal/mol
  broken: C-F in NC(CF)C(=O)O 113.0, Cl-H in Cl 103.0
  formed: C-Cl in NC(CCl)C(=O)O 85.2, F-H in F 136.3

O=C(O)CCC(F)(F)F + O → O=C(O)O + CCC(F)(F)F: ΔH -2.1 kcal/mol
  broken: C-C in O=C(O)CCC(F)(F)F 93.4, O-H in O 118.6
  formed: C-O in O=C(O)O 111.2, C-H in CCC(F)(F)F 102.9